Computed vibrations (isolated molecules, harmonic)

CN(C)/C(O)=C/C(=O)CCN, C7H14N2O2

Harmonic vibrations (cm^-1): 23, 63, 76, 111, 119, 142, 167, 183, 227, 251, 310, 326, 350, 426, 447, 488, 587, 598, 678, 708, 753, 834, 878, 896, 932, 986, 1028, 1068, 1070, 1095, 1122, 1134, 1150, 1172, 1196, 1233, 1237, 1289, 1330, 1352, 1380, 1432, 1449, 1454, 1459, 1482, 1501, 1507, 1508, 1513, 1531, 1565, 1618, 1661, 1709, 2622, 3016, 3026, 3030, 3037, 3080, 3093, 3099, 3106, 3146, 3190, 3253, 3503, 3588
Zero-point energy: 566 kJ/mol
Entropy at 298.15 K (vibrations below 60 cm^-1 counted as 60): 467.0 J/(mol K)
Rotational constants (GHz): 2.774, 0.492, 0.444

CN(C)/C(O)=C\C(=O)CCN, C7H14N2O2

Harmonic vibrations (cm^-1): 36, 50, 63, 116, 168, 175, 190, 249, 261, 285, 290, 311, 328, 364, 439, 449, 479, 552, 585, 691, 698, 772, 795, 879, 882, 918, 979, 1021, 1064, 1092, 1118, 1123, 1131, 1174, 1193, 1222, 1230, 1238, 1288, 1348, 1356, 1398, 1431, 1450, 1451, 1457, 1488, 1493, 1505, 1507, 1511, 1548, 1634, 1661, 1721, 3008, 3024, 3031, 3036, 3077, 3083, 3088, 3108, 3147, 3155, 3199, 3504, 3590, 3796
Zero-point energy: 566 kJ/mol
Entropy at 298.15 K (vibrations below 60 cm^-1 counted as 60): 464.8 J/(mol K)
Rotational constants (GHz): 2.203, 0.583, 0.500